**Computed enthalpies of isomers (isolated molecules, 298.15 K)**

C13H26NOP (±1.1 kJ/mol)

| isomer | enthalpy above the lowest of these (kJ/mol) |
| --- | --- |
| CP(C)[C@@H]1CC[C@H]2CCOCC[C@@H]2[C@@H](N)C1 | 3 |
| CP(C)[C@@H]1CC[C@@H]2CCOCC[C@@H]2[C@@H](N)C1 | 7 |
| CP(C)[C@@H]1CC[C@@H]2CCOCC[C@@H]2[C@H](N)C1 | 0 |
| CP(C)[C@@H]1CC[C@@H]2CCOCC[C@H]2[C@@H](N)C1 | 3 |

C2H5NO3S (±1.4 kJ/mol)

| isomer | enthalpy above the lowest of these (kJ/mol) |
| --- | --- |
| C[S@@](=O)C[N+](=O)[O-] | 67 |
| CSCO[N+](=O)[O-] | 102 |
| O=[N+]([O-])CSCO | 0 |
| C[S@@](=O)CON=O | 56 |

C12H12N2 (±3 kJ/mol)

| isomer | enthalpy above the lowest of these (kJ/mol) |
| --- | --- |
| N#CC/C=C(\c1ccncc1)C1CC1 | 108 |
| N#C[C@@H]1CCC=C[C@H]1c1ccncc1 | 0 |
| N#CCC1=CCC[C@@H]1c1ccncc1 | 6 |
| CN(C)C1=C[C@@H]1c1ccc(C#N)cc1 | 207 |
| N#CC[C@H]1[C@@H]2[C@@H](c3ccc(N)cc3)[C@H]12 | 148 |

C9H18 (±0.8 kJ/mol)

| isomer | enthalpy above the lowest of these (kJ/mol) |
| --- | --- |
| CCC/C=C/C(C)(C)C | 0 |
| CCC/C=C\C(C)(C)C | 16 |